**Reaction energies, calculated (isolated molecules, 298.15 K, ±0.6 kcal/mol)**

reaction: type | ΔH (kcal/mol) | ΔG (kcal/mol)
O=C(O)C1NC1Cl + ClCl (chlorine) -> O=C(O)C1(Cl)NC1Cl + Cl (hydrogen chloride): chlorination of a saturated carbon | -24.1 | -23.3
O=C(O)C1NC1Cl + ClCl (chlorine) -> O=C(O)C1NC1(Cl)Cl + Cl (hydrogen chloride): chlorination of a saturated carbon | -23.7 | -23.0